Calculated geometry (gas phase, Å, at the energy minimum)

18
C7H10O
H -1.868 -1.035 0.951
H -0.502 1.041 1.026
C -0.834 -1.047 0.603
H 1.039 -0.596 -1.199
C 2.041 1.101 0.410
O 0.415 -1.264 -1.499
H -0.204 -0.042 2.378
H -0.408 -2.017 0.864
H -1.516 -1.733 -1.305
H 1.962 -0.794 1.287
C -1.757 1.420 -1.747
H 1.510 1.993 0.104
C -0.846 -0.961 -0.927
C -0.067 0.078 1.301
C -1.352 0.343 -1.387
H -2.118 2.361 -2.082
H 3.104 1.063 0.222
C 1.401 0.090 1.001

Structure: C#C[C@@H](O)CCC=C

43
C16H22N4O
N -2.044 -0.423 1.363
H 2.465 0.447 -0.828
C -5.242 0.984 -3.202
H 4.346 0.792 1.388
C -2.995 -0.087 0.403
C 2.263 -0.601 -0.610
C -1.003 0.288 -3.222
N -0.013 -0.468 0.124
H -2.458 -0.548 2.269
C -3.222 0.431 -2.009
H 4.422 -1.211 4.584
O -4.160 0.016 0.742
H 5.021 0.438 4.398
C -3.159 0.858 -4.376
H 2.613 -2.058 3.145
C 2.756 -1.264 2.410
H -1.499 -0.038 -0.948
C -4.599 0.658 -2.012
H 2.700 1.403 1.612
H -0.758 -0.723 -2.891
H -0.064 -1.114 3.358
N 1.282 -0.725 0.439
H -5.033 1.338 -5.312
H -5.149 0.578 -1.091
C 0.188 -0.933 2.328
H 1.877 -1.085 -1.503
H -0.473 0.978 -2.563
H 4.005 1.973 2.650
C 3.609 1.100 2.133
C 4.610 -0.416 3.862
C 3.340 -0.032 3.115
N -2.499 0.097 -0.852
H 2.596 0.311 3.840
C -2.486 0.531 -3.205
H 3.483 -1.639 1.686
H 3.184 -1.086 -0.306
H -0.615 0.418 -4.230
C -4.531 1.086 -4.389
H -6.308 1.158 -3.190
H 5.372 -0.770 3.164
H -2.592 0.935 -5.295
C 1.443 -1.001 1.753
C -0.674 -0.597 1.268

Structure: Cc1ccccc1NC(=O)Nc1cc(CC(C)C)n(C)n1